Calculated bond dissociation enthalpies (gas phase, 298.15 K, machine-learned potential, ±0.5 kcal/mol)

**C#CC1OC1Cc1ccccc1**

{"bond": "C-H", "radicals_formed": "[C]#CC1OC1Cc1ccccc1 + [H]", "bond_dissociation_enthalpy_kcal_per_mol": 133.1}
{"bond": "C-C", "radicals_formed": "[C]#C + [CH]1OC1Cc1ccccc1", "bond_dissociation_enthalpy_kcal_per_mol": 128.9}
{"bond": "C-H", "radicals_formed": "C#CC1OC1Cc1cc[c]cc1 + [H]", "bond_dissociation_enthalpy_kcal_per_mol": 112.9}
{"bond": "C-H", "radicals_formed": "C#CC1OC1Cc1[c]cccc1 + [H]", "bond_dissociation_enthalpy_kcal_per_mol": 112.6}
{"bond": "C-H", "radicals_formed": "C#CC1OC1Cc1c[c]ccc1 + [H]", "bond_dissociation_enthalpy_kcal_per_mol": 112.6}
{"bond": "C-H", "radicals_formed": "C#CC1O[C]1Cc1ccccc1 + [H]", "bond_dissociation_enthalpy_kcal_per_mol": 102.8}
{"bond": "C-C", "radicals_formed": "C#CC1OC1[CH2] + [c]1ccccc1", "bond_dissociation_enthalpy_kcal_per_mol": 101.2}
{"bond": "C-H", "radicals_formed": "C#C[C]1OC1Cc1ccccc1 + [H]", "bond_dissociation_enthalpy_kcal_per_mol": 97.3}
{"bond": "C-H", "radicals_formed": "C#CC1OC1[CH]c1ccccc1 + [H]", "bond_dissociation_enthalpy_kcal_per_mol": 88.0}
{"bond": "C-C", "radicals_formed": "C#CC1[CH]O1 + [CH2]c1ccccc1", "bond_dissociation_enthalpy_kcal_per_mol": 85.0}

**Nc1ccc(C=CCS)cc1**

{"bond": "C-C", "radicals_formed": "Nc1cc[c]cc1 + [CH]=CCS", "bond_dissociation_enthalpy_kcal_per_mol": 118.2}
{"bond": "C-H", "radicals_formed": "Nc1[c]cc(C=CCS)cc1 + [H]", "bond_dissociation_enthalpy_kcal_per_mol": 113.1}
{"bond": "C-H", "radicals_formed": "Nc1c[c]c(C=CCS)cc1 + [H]", "bond_dissociation_enthalpy_kcal_per_mol": 112.0}
{"bond": "C-H", "radicals_formed": "Nc1ccc(C=[C]CS)cc1 + [H]", "bond_dissociation_enthalpy_kcal_per_mol": 108.1}
{"bond": "C-N", "radicals_formed": "[NH2] + SCC=Cc1cc[c]cc1", "bond_dissociation_enthalpy_kcal_per_mol": 104.6}
{"bond": "C-H", "radicals_formed": "Nc1ccc([C]=CCS)cc1 + [H]", "bond_dissociation_enthalpy_kcal_per_mol": 103.9}
{"bond": "C-C", "radicals_formed": "[CH]=Cc1ccc(N)cc1 + [CH2]S", "bond_dissociation_enthalpy_kcal_per_mol": 95.3}
{"bond": "N-H", "radicals_formed": "[NH]c1ccc(C=CCS)cc1 + [H]", "bond_dissociation_enthalpy_kcal_per_mol": 88.8}
{"bond": "S-H", "radicals_formed": "Nc1ccc(C=CC[S])cc1 + [H]", "bond_dissociation_enthalpy_kcal_per_mol": 87.7}
{"bond": "C-H", "radicals_formed": "Nc1ccc(C=C[CH]S)cc1 + [H]", "bond_dissociation_enthalpy_kcal_per_mol": 78.4}
{"bond": "C-S", "radicals_formed": "[CH2]C=Cc1ccc(N)cc1 + [SH]", "bond_dissociation_enthalpy_kcal_per_mol": 55.9}

**C=CNC(N)C=C**

{"bond": "C-H", "radicals_formed": "[CH]=CNC(N)C=C + [H]", "bond_dissociation_enthalpy_kcal_per_mol": 113.8}
{"bond": "C-H", "radicals_formed": "[CH]=CC(N)NC=C + [H]", "bond_dissociation_enthalpy_kcal_per_mol": 111.7}
{"bond": "C-H", "radicals_formed": "C=[C]C(N)NC=C + [H]", "bond_dissociation_enthalpy_kcal_per_mol": 110.1}
{"bond": "C-H", "radicals_formed": "C=[C]NC(N)C=C + [H]", "bond_dissociation_enthalpy_kcal_per_mol": 107.1}
{"bond": "N-H", "radicals_formed": "C=CNC([NH])C=C + [H]", "bond_dissociation_enthalpy_kcal_per_mol": 101.6}
{"bond": "C-N", "radicals_formed": "[CH]=C + C=CC([NH])N", "bond_dissociation_enthalpy_kcal_per_mol": 100.6}
{"bond": "C-C", "radicals_formed": "C=CN[CH]N + [CH]=C", "bond_dissociation_enthalpy_kcal_per_mol": 92.3}
{"bond": "N-H", "radicals_formed": "C=C[N]C(N)C=C + [H]", "bond_dissociation_enthalpy_kcal_per_mol": 86.3}
{"bond": "C-H", "radicals_formed": "C=CN[C](N)C=C + [H]", "bond_dissociation_enthalpy_kcal_per_mol": 77.7}
{"bond": "C-N", "radicals_formed": "C=C[CH]NC=C + [NH2]", "bond_dissociation_enthalpy_kcal_per_mol": 67.6}
{"bond": "C-N", "radicals_formed": "C=C[NH] + C=C[CH]N", "bond_dissociation_enthalpy_kcal_per_mol": 53.4}

**NCc1cccc(C(=O)O)c1**

{"bond": "C-H", "radicals_formed": "NCc1cc[c]c(C(=O)O)c1 + [H]", "bond_dissociation_enthalpy_kcal_per_mol": 114.0}
{"bond": "C-H", "radicals_formed": "NCc1[c]c(C(=O)O)ccc1 + [H]", "bond_dissociation_enthalpy_kcal_per_mol": 113.7}
{"bond": "C-H", "radicals_formed": "NCc1[c]ccc(C(=O)O)c1 + [H]", "bond_dissociation_enthalpy_kcal_per_mol": 113.0}
{"bond": "C-H", "radicals_formed": "NCc1c[c]cc(C(=O)O)c1 + [H]", "bond_dissociation_enthalpy_kcal_per_mol": 112.7}
{"bond": "C-O", "radicals_formed": "NCc1cccc([C]=O)c1 + [OH]", "bond_dissociation_enthalpy_kcal_per_mol": 109.5}
{"bond": "O-H", "radicals_formed": "NCc1cccc(C([O])=O)c1 + [H]", "bond_dissociation_enthalpy_kcal_per_mol": 109.3}
{"bond": "C-C", "radicals_formed": "NCc1c[c]ccc1 + O=[C]O", "bond_dissociation_enthalpy_kcal_per_mol": 107.1}
{"bond": "N-H", "radicals_formed": "[NH]Cc1cccc(C(=O)O)c1 + [H]", "bond_dissociation_enthalpy_kcal_per_mol": 100.0}
{"bond": "C-C", "radicals_formed": "[CH2]N + O=C(O)c1c[c]ccc1", "bond_dissociation_enthalpy_kcal_per_mol": 95.8}
{"bond": "C-H", "radicals_formed": "N[CH]c1cccc(C(=O)O)c1 + [H]", "bond_dissociation_enthalpy_kcal_per_mol": 80.2}
{"bond": "C-N", "radicals_formed": "[NH2] + [CH2]c1cccc(C(=O)O)c1", "bond_dissociation_enthalpy_kcal_per_mol": 73.7}

**NCc1ncccc1S**

{"bond": "C-H", "radicals_formed": "NCc1nc[c]cc1S + [H]", "bond_dissociation_enthalpy_kcal_per_mol": 113.2}
{"bond": "C-H", "radicals_formed": "NCc1ncc[c]c1S + [H]", "bond_dissociation_enthalpy_kcal_per_mol": 112.8}
{"bond": "C-H", "radicals_formed": "NCc1n[c]ccc1S + [H]", "bond_dissociation_enthalpy_kcal_per_mol": 107.9}
{"bond": "N-H", "radicals_formed": "[NH]Cc1ncccc1S + [H]", "bond_dissociation_enthalpy_kcal_per_mol": 101.6}
{"bond": "C-C", "radicals_formed": "[CH2]N + Sc1[c]nccc1", "bond_dissociation_enthalpy_kcal_per_mol": 93.7}
{"bond": "C-S", "radicals_formed": "NCc1[c]cccn1 + [SH]", "bond_dissociation_enthalpy_kcal_per_mol": 89.4}
{"bond": "S-H", "radicals_formed": "NCc1ncccc1[S] + [H]", "bond_dissociation_enthalpy_kcal_per_mol": 82.6}
{"bond": "C-H", "radicals_formed": "N[CH]c1ncccc1S + [H]", "bond_dissociation_enthalpy_kcal_per_mol": 77.3}
{"bond": "C-N", "radicals_formed": "[NH2] + [CH2]c1ncccc1S", "bond_dissociation_enthalpy_kcal_per_mol": 76.1}

**CN1CCC(C(F)F)C1**

{"bond": "C-F", "radicals_formed": "CN1CCC([CH]F)C1 + [F]", "bond_dissociation_enthalpy_kcal_per_mol": 122.2}
{"bond": "C-H", "radicals_formed": "CN1CCC([C](F)F)C1 + [H]", "bond_dissociation_enthalpy_kcal_per_mol": 102.3}
{"bond": "C-H", "radicals_formed": "CN1CC[C](C(F)F)C1 + [H]", "bond_dissociation_enthalpy_kcal_per_mol": 99.3}
{"bond": "C-H", "radicals_formed": "CN1C[CH]C(C(F)F)C1 + [H]", "bond_dissociation_enthalpy_kcal_per_mol": 98.5}
{"bond": "C-C", "radicals_formed": "CN1C[CH]CC1 + F[CH]F", "bond_dissociation_enthalpy_kcal_per_mol": 94.7}
{"bond": "C-H", "radicals_formed": "[CH2]N1CCC(C(F)F)C1 + [H]", "bond_dissociation_enthalpy_kcal_per_mol": 93.6}
{"bond": "C-H", "radicals_formed": "CN1[CH]CC(C(F)F)C1 + [H]", "bond_dissociation_enthalpy_kcal_per_mol": 91.6}
{"bond": "C-H", "radicals_formed": "CN1[CH]C(C(F)F)CC1 + [H]", "bond_dissociation_enthalpy_kcal_per_mol": 91.1}
{"bond": "C-N", "radicals_formed": "[CH3] + FC(F)C1CC[N]C1", "bond_dissociation_enthalpy_kcal_per_mol": 78.8}

**N#CC1CCN(C=O)CC1**

{"bond": "C-C", "radicals_formed": "[C]#N + O=CN1CC[CH]CC1", "bond_dissociation_enthalpy_kcal_per_mol": 119.4}
{"bond": "C-H", "radicals_formed": "N#CC1[CH]CN(C=O)CC1 + [H]", "bond_dissociation_enthalpy_kcal_per_mol": 102.1}
{"bond": "C-N", "radicals_formed": "N#CC1CC[N]CC1 + [CH]=O", "bond_dissociation_enthalpy_kcal_per_mol": 94.6}
{"bond": "C-H", "radicals_formed": "N#CC1CCN([C]=O)CC1 + [H]", "bond_dissociation_enthalpy_kcal_per_mol": 94.3}
{"bond": "C-H", "radicals_formed": "N#CC1C[CH]N(C=O)CC1 + [H]", "bond_dissociation_enthalpy_kcal_per_mol": 94.2}
{"bond": "C-H", "radicals_formed": "N#C[C]1CCN(C=O)CC1 + [H]", "bond_dissociation_enthalpy_kcal_per_mol": 91.0}

**C=CC(NC(C)=O)OC(=O)Cc1ccc(C)cc1**

{"bond": "C-H", "radicals_formed": "C=CC(NC(C)=O)OC(=O)Cc1[c]cc(C)cc1 + [H]", "bond_dissociation_enthalpy_kcal_per_mol": 113.1}
{"bond": "C-H", "radicals_formed": "C=CC(NC(C)=O)OC(=O)Cc1c[c]c(C)cc1 + [H]", "bond_dissociation_enthalpy_kcal_per_mol": 112.5}
{"bond": "C-H", "radicals_formed": "[CH]=CC(NC(C)=O)OC(=O)Cc1ccc(C)cc1 + [H]", "bond_dissociation_enthalpy_kcal_per_mol": 111.8}
{"bond": "C-H", "radicals_formed": "C=[C]C(NC(C)=O)OC(=O)Cc1ccc(C)cc1 + [H]", "bond_dissociation_enthalpy_kcal_per_mol": 110.0}
{"bond": "N-H", "radicals_formed": "C=CC([N]C(C)=O)OC(=O)Cc1ccc(C)cc1 + [H]", "bond_dissociation_enthalpy_kcal_per_mol": 108.8}
{"bond": "C-C", "radicals_formed": "C=CC(NC(C)=O)OC(=O)Cc1cc[c]cc1 + [CH3]", "bond_dissociation_enthalpy_kcal_per_mol": 103.4}
{"bond": "C-O", "radicals_formed": "C=CC([O])NC(C)=O + Cc1ccc(C[C]=O)cc1", "bond_dissociation_enthalpy_kcal_per_mol": 100.5}
{"bond": "C-C", "radicals_formed": "[CH2]C(=O)OC(C=C)NC(C)=O + Cc1cc[c]cc1", "bond_dissociation_enthalpy_kcal_per_mol": 99.4}
{"bond": "C-H", "radicals_formed": "[CH2]C(=O)NC(C=C)OC(=O)Cc1ccc(C)cc1 + [H]", "bond_dissociation_enthalpy_kcal_per_mol": 99.3}
{"bond": "C-C", "radicals_formed": "[CH]=C + CC(=O)N[CH]OC(=O)Cc1ccc(C)cc1", "bond_dissociation_enthalpy_kcal_per_mol": 98.6}
{"bond": "C-N", "radicals_formed": "C=CC([NH])OC(=O)Cc1ccc(C)cc1 + C[C]=O", "bond_dissociation_enthalpy_kcal_per_mol": 97.0}
{"bond": "C-H", "radicals_formed": "[CH2]c1ccc(CC(=O)OC(C=C)NC(C)=O)cc1 + [H]", "bond_dissociation_enthalpy_kcal_per_mol": 89.4}
{"bond": "C-C", "radicals_formed": "C=CC(N[C]=O)OC(=O)Cc1ccc(C)cc1 + [CH3]", "bond_dissociation_enthalpy_kcal_per_mol": 88.8}
{"bond": "C-H", "radicals_formed": "C=C[C](NC(C)=O)OC(=O)Cc1ccc(C)cc1 + [H]", "bond_dissociation_enthalpy_kcal_per_mol": 86.5}
{"bond": "C-H", "radicals_formed": "C=CC(NC(C)=O)OC(=O)[CH]c1ccc(C)cc1 + [H]", "bond_dissociation_enthalpy_kcal_per_mol": 84.9}
{"bond": "C-N", "radicals_formed": "C=C[CH]OC(=O)Cc1ccc(C)cc1 + CC([NH])=O", "bond_dissociation_enthalpy_kcal_per_mol": 82.9}
{"bond": "C-C", "radicals_formed": "C=CC(NC(C)=O)O[C]=O + [CH2]c1ccc(C)cc1", "bond_dissociation_enthalpy_kcal_per_mol": 80.8}
{"bond": "C-O", "radicals_formed": "C=C[CH]NC(C)=O + Cc1ccc(CC([O])=O)cc1", "bond_dissociation_enthalpy_kcal_per_mol": 72.1}